Computed geometry (isolated molecules, Å, at the energy minimum)

41
C15H25N
H 2.106 -0.266 3.401
C 1.279 0.058 2.766
C 0.494 -2.248 2.612
C -2.571 0.163 -0.612
C 1.779 -0.040 -1.925
H 1.547 1.002 2.308
C -2.640 -0.691 0.468
C -3.793 0.571 -1.390
H 2.690 -0.860 0.406
H 0.173 2.928 -1.341
H -0.274 -1.988 3.338
C 2.161 1.598 -0.013
H 1.695 2.388 0.576
C 0.757 2.184 -1.880
H 2.961 2.052 -0.599
H 2.622 0.899 0.669
H 1.904 -2.428 0.397
H 0.211 1.887 -2.773
H -1.306 1.300 -1.822
C 1.135 0.989 -0.979
H 2.667 0.390 -2.393
H 1.680 2.657 -2.216
C 2.179 -1.580 1.026
H -3.436 -0.607 -3.018
C -1.473 -1.024 1.141
H -3.987 1.634 -1.233
C -1.318 0.650 -0.965
H 0.137 -3.077 2.001
C -0.116 0.349 -0.310
H -1.582 -1.698 1.971
N -3.580 0.376 -2.825
H 1.359 -2.594 3.176
H 2.064 -0.962 -1.431
H -4.400 0.663 -3.344
H 1.070 -0.295 -2.713
C 0.936 -1.047 1.751
C -0.195 -0.555 0.806
H 2.895 -1.936 1.769
H 0.413 0.238 3.405
H -3.586 -1.106 0.792
H -4.656 0.026 -0.993

Structure: CC(C)(C)c1ccc(CN)cc1C(C)(C)C

29
C11H16O2
C -0.910 -1.033 1.524
O -1.833 -0.608 4.268
C -0.459 -0.483 3.932
H 0.300 -1.807 -2.321
H 1.937 -1.242 -1.965
H 1.574 1.532 -3.165
C 1.445 1.426 -2.088
H 1.105 2.386 -1.697
H 1.556 1.631 0.316
H -1.638 -0.061 -2.411
C 0.655 0.703 2.003
H -1.952 -2.231 -0.237
H -0.003 -1.420 4.249
C 0.193 0.114 -0.327
C 0.990 -0.977 -2.438
C -0.706 -0.852 0.164
H 0.014 0.324 4.499
H -1.262 1.640 -2.111
H 1.173 -0.826 -3.503
H -1.616 -1.782 1.865
C -0.231 -0.259 2.462
H 2.420 1.199 -1.657
C 0.431 0.313 -1.822
H -0.689 0.855 -3.586
C -0.877 0.706 -2.522
C 0.858 0.873 0.635
O -1.389 -1.632 -0.732
H 1.192 1.325 2.707
H -2.280 0.183 3.960

Structure: CC(C)(C)c1ccc(CO)cc1O

31
C11H16O2S2
C 0.573 0.866 -1.698
H 1.557 -1.761 0.195
C 1.120 -1.033 2.938
H 1.502 -0.027 3.110
H -0.622 0.065 -4.290
H -0.485 3.454 -2.022
C -0.691 -2.421 1.911
H 1.987 -0.704 -1.986
H -1.371 -0.760 3.923
H 1.889 -1.602 2.415
H -1.353 1.623 -3.771
H -0.916 0.777 3.192
C 1.007 -0.872 -0.081
O 2.029 0.724 -3.839
H -1.627 -2.416 1.352
S 0.952 1.502 -3.303
H -1.323 1.295 1.057
H 0.950 -1.507 3.905
C -1.232 -0.244 2.973
C -0.499 1.143 -4.241
H -2.198 -0.208 2.469
S -1.341 2.876 -1.168
C 1.257 -0.286 -1.308
C -0.190 -0.991 2.144
O 1.085 2.932 -3.228
C -0.366 1.444 -0.835
H 0.033 -3.014 1.354
H -0.865 -2.912 2.869
H -0.321 1.557 -5.232
C 0.062 -0.326 0.796
C -0.605 0.828 0.399

Structure: CC(C)(C)c1ccc(S(C)(=O)=O)c(S)c1

31
C11H16O2S2
C -0.930 -1.758 1.067
H -0.726 -0.707 2.952
H 0.471 -3.323 0.409
C 1.392 4.126 -1.186
H 3.316 -1.001 0.087
C -0.326 -0.637 0.213
C 0.657 1.465 -1.378
H 0.652 -1.747 2.602
C -2.457 -1.668 1.130
H -2.794 -0.732 1.575
C -0.597 -3.129 0.462
H 0.397 4.340 -0.806
C -0.711 1.322 -1.211
O 2.631 2.461 -2.737
H 1.782 4.976 -1.740
S 2.277 -1.554 0.719
H -1.004 -3.204 -0.547
H -1.051 -3.911 1.071
H 2.597 0.710 -0.950
H -2.914 -1.776 0.147
C -1.173 0.281 -0.420
O 0.307 3.143 -3.324
C -0.428 -1.661 2.514
S 1.293 2.795 -2.345
H -1.395 1.996 -1.706
C 1.064 -0.470 0.009
H -2.824 -2.482 1.755
H -2.239 0.179 -0.301
C 1.538 0.581 -0.779
H -0.874 -2.461 3.105
H 2.071 3.846 -0.385

Structure: CC(C)(C)c1ccc(S(C)(=O)=O)cc1S